**Calculated conformers (isolated molecules, atoms numbered as in the SMILES, hydrogens last, from a machine-learned potential, ±0.4 kJ/mol)**

**C[C@]12CCCC[C@]1(C)C[C@H](Cc1ccc3ncccc3c1)OCC2**

conformer	shape	relative energy (kJ/mol)
1	C9-C10-C11-C12 172°; C10-C11-C12-C13 -93°; C1 on C2 axial; C24 on C2 equatorial; C8 on C7 axial; C9 on C7 equatorial	0.0
2	C9-C10-C11-C12 -70°; C10-C11-C12-C13 -86°; C1 on C2 axial; C24 on C2 equatorial; C8 on C7 axial; C9 on C7 equatorial	0.7
3	C9-C10-C11-C12 66°; C10-C11-C12-C13 -103°; C1 on C2 axial; C24 on C2 equatorial; C8 on C7 axial; C9 on C7 equatorial	1.9
4	C9-C10-C11-C12 60°; C10-C11-C12-C13 -101°; C1 on C2 axial; C24 on C2 equatorial; C8 on C7 axial; C9 on C7 equatorial	2.4
5	C9-C10-C11-C12 169°; C10-C11-C12-C13 -89°; C1 on C2 axial; C24 on C2 equatorial; C8 on C7 axial; C9 on C7 equatorial	3.4

**C[C@]12CCCC[C@@]1(C)C[C@H](Cc1ccc3ncccc3c1)OCC2**

conformer	shape	relative energy (kJ/mol)
1	C9-C10-C11-C12 -68°; C10-C11-C12-C13 -84°; C1 on C2 equatorial; C24 on C2 axial; C8 on C7 axial; C9 on C7 equatorial	0.0
2	C9-C10-C11-C12 -67°; C10-C11-C12-C13 91°; C1 on C2 equatorial; C24 on C2 axial; C8 on C7 axial; C9 on C7 equatorial	0.1
3	C9-C10-C11-C12 59°; C10-C11-C12-C13 69°; C1 on C2 equatorial; C24 on C2 axial; C8 on C7 axial; C9 on C7 equatorial	1.4
4	C9-C10-C11-C12 62°; C10-C11-C12-C13 -98°; C1 on C2 equatorial; C24 on C2 axial; C8 on C7 axial; C9 on C7 equatorial	2.3
5	C9-C10-C11-C12 168°; C10-C11-C12-C13 -92°; C1 on C2 equatorial; C24 on C2 axial; C8 on C7 axial; C9 on C7 equatorial	4.0

**C/C(=C/Oc1ccccc1)[C@H]1CO1**

conformer	shape	relative energy (kJ/mol)
1	C2-C3-O4-C5 -146°; C3-O4-C5-C6 24°; C1-C2-C11-C12 -32°	0.0
2	C2-C3-O4-C5 -142°; C3-O4-C5-C6 -157°; C1-C2-C11-C12 -128°	4.4
3	C2-C3-O4-C5 147°; C3-O4-C5-C6 157°; C1-C2-C11-C12 -128°	6.5

**C/C(=C\Oc1ccccc1)[C@H]1CO1**

conformer	shape	relative energy (kJ/mol)
1	C2-C3-O4-C5 149°; C3-O4-C5-C6 -25°; C1-C2-C11-C12 107°	0.0
2	C2-C3-O4-C5 -151°; C3-O4-C5-C6 -156°; C1-C2-C11-C12 104°	0.6
3	C2-C3-O4-C5 152°; C3-O4-C5-C6 -28°; C1-C2-C11-C12 -140°	4.1